Computed geometry and vibrations of CC(C)(CN)C(F)(F)F, C5H10F3N (isolated molecules, Å, at the energy minimum):

Harmonic vibrations (cm^-1): 78, 118, 187, 207, 227, 250, 276, 303, 332, 336, 379, 439, 442, 579, 586, 647, 754, 846, 867, 929, 973, 1003, 1037, 1090, 1125, 1162, 1196, 1199, 1279, 1293, 1346, 1379, 1404, 1416, 1438, 1496, 1506, 1509, 1524, 1529, 1667, 3018, 3048, 3053, 3097, 3128, 3132, 3135, 3147, 3521, 3604
Zero-point energy: 408.1 kJ/mol
Entropy at 298.15 K (vibrations below 60 cm^-1 counted as 60): 400.1 J/(mol K)
Rotational constants (GHz): 2.369, 1.226, 1.188

19
CC(C)(CN)C(F)(F)F C5H10F3N
C 1.484 -0.388 0.248
H -0.757 0.339 1.781
H -1.910 0.206 0.458
H 1.420 -1.474 0.210
H -0.376 -1.965 1.624
F -0.900 2.313 -0.499
H 2.277 -0.075 -0.429
F 0.648 2.214 0.992
C 0.142 0.205 -0.177
C 0.264 1.719 -0.195
F 1.161 2.142 -1.096
N -1.062 -1.618 0.969
C -0.233 -0.279 -1.575
H 1.753 -0.084 1.259
H -0.397 -1.353 -1.535
H 0.561 -0.066 -2.288
H -1.150 0.196 -1.922
H -1.967 -1.863 1.344
C -0.957 -0.167 0.832